# Computed geometry (isolated molecules, Å, at the energy minimum)

18
C4H8N2O3S
H 0.484 1.011 -2.023
O -1.305 2.205 -0.358
S -0.888 -0.849 -1.820
H 0.030 -2.396 -0.264
O 2.005 -0.804 0.834
H -1.206 -1.331 0.480
H 0.732 1.573 2.466
C -0.944 -1.926 -0.393
N 1.344 0.794 2.304
N -0.377 1.699 0.504
C 0.382 0.748 0.094
C 1.327 0.173 1.112
H 1.400 -0.386 -1.379
H -1.713 -2.668 -0.588
C 0.485 0.198 -1.295
H -1.609 1.483 -0.962
H 1.941 0.436 3.025
O -2.090 0.040 -1.737

Structure: C[S@@](=O)C/C(=N\O)C(N)=O

19
C5H9NO3S
O -0.160 -2.118 -1.189
H 0.593 3.308 -0.325
H 1.400 0.203 -1.499
H 0.290 1.117 -2.568
H -1.710 1.045 -0.630
C 0.641 0.131 -2.276
O -0.819 -0.873 2.532
H 1.028 -0.415 -3.133
H 0.808 -2.239 2.545
N 0.515 1.722 0.634
H -0.170 -2.195 0.981
C -0.103 0.600 0.699
H 0.989 0.251 2.528
H -1.906 -0.453 0.312
C 0.273 -0.227 1.871
C -1.195 0.175 -0.225
C 0.162 -1.686 1.875
S -0.736 -0.841 -1.676
O 0.100 2.495 -0.457

Structure: C[S@@](=O)C/C(=N\O)[C@@H]1CO1